Deprotonation enthalpies, calculated (gas phase, 298.15 K, ±2 kJ/mol)

**CCc1cnc(OC)nc1C=NO**

ion formed: atom | deprotonation enthalpy (kJ/mol)
CCc1cnc(OC)nc1C=N[O-]: O | 1426

**NC(=O)C1CCCC1Cl**

[NH-]C(=O)C1CCCC1Cl: N | 1475

**CC(C#N)CC1CO1**

C[C-](C#N)CC1CO1: C | 1553

**FC1CNCNC1**

FC1C[N-]CNC1: N | 1594

**CCC1CCN(C(=O)O)CC1**

CCC1CCN(C(=O)[O-])CC1: O | 1445